Computed reaction energies (isolated molecules, 298.15 K, from a machine-learned potential, ±0.9 kcal/mol)

reaction: ΔH (kcal/mol)
CCC1(NS(=O)(=O)C2CCCCN2)CN1 + ClCl (chlorine) ⇌ CCC1(NS(=O)(=O)C2CCCC(Cl)N2)CN1 + Cl (hydrogen chloride): -36.5